Calculated conformers (isolated molecules, atoms numbered as in the SMILES, hydrogens last, machine-learned potential, ±0.1 kcal/mol)

**NC[C@H]1CNCCCC[C@@H]1SC(=O)N[C@H]1SCCC[C@H](N)S1**

conformer: shape, relative energy (kcal/mol)
1: H23-N1-C2-C3 170°; N1-C2-C3-C4 157°; C9-C10-S11-C12 120°; C10-S11-C12-O13 2°; S11-C12-N14-C15 177°, 0.00
2: H23-N1-C2-C3 -82°; N1-C2-C3-C4 60°; C9-C10-S11-C12 144°; C10-S11-C12-O13 -9°; S11-C12-N14-C15 171°, 2.15
3: H23-N1-C2-C3 -51°; N1-C2-C3-C4 172°; C9-C10-S11-C12 68°; C10-S11-C12-O13 9°; S11-C12-N14-C15 165°, 2.53
4: H23-N1-C2-C3 -150°; N1-C2-C3-C4 -66°; C9-C10-S11-C12 -64°; C10-S11-C12-O13 -9°; S11-C12-N14-C15 170°, 2.75
5: H23-N1-C2-C3 75°; N1-C2-C3-C4 74°; C9-C10-S11-C12 71°; C10-S11-C12-O13 6°; S11-C12-N14-C15 -170°, 3.92

**NC[C@H]1CNc2c1noc2OCC1CCC1**

1: H17-N1-C2-C3 -62°; N1-C2-C3-C4 -175°; O9-C10-O11-C12 -23°; C10-O11-C12-C13 -174°; O11-C12-C13-C14 173°, 0.00
2: H17-N1-C2-C3 56°; N1-C2-C3-C4 -176°; O9-C10-O11-C12 3°; C10-O11-C12-C13 -179°; O11-C12-C13-C14 54°, 0.10
3: H17-N1-C2-C3 172°; N1-C2-C3-C4 -64°; O9-C10-O11-C12 7°; C10-O11-C12-C13 179°; O11-C12-C13-C14 54°, 0.12
4: H17-N1-C2-C3 173°; N1-C2-C3-C4 -64°; O9-C10-O11-C12 4°; C10-O11-C12-C13 180°; O11-C12-C13-C14 70°, 0.21
5: H17-N1-C2-C3 59°; N1-C2-C3-C4 -180°; O9-C10-O11-C12 180°; C10-O11-C12-C13 180°; O11-C12-C13-C14 174°, 0.65

**NC[C@H]1CO[C@H]2CC[C@H](N)[C@H]2CN1**

1: H14-N1-C2-C3 -76°; N1-C2-C3-C4 177°; C8-C9-N10-H27 -54°, 0.00
2: H14-N1-C2-C3 -162°; N1-C2-C3-C4 -176°; C8-C9-N10-H27 176°, 0.94
3: H14-N1-C2-C3 -168°; N1-C2-C3-C4 70°; C8-C9-N10-H27 -53°, 1.11
4: H14-N1-C2-C3 164°; N1-C2-C3-C4 176°; C8-C9-N10-H27 170°, 1.99
5: H14-N1-C2-C3 174°; N1-C2-C3-C4 170°; C8-C9-N10-H27 58°, 2.13

**NC[C@H]1CO[C@H]2CC[C@H](N)[C@@H]2CN1**

1: H14-N1-C2-C3 166°; N1-C2-C3-C4 -178°; C8-C9-N10-H27 -180°; hydrogen bond N13-H···N1 2.25 Å, 0.00
2: H14-N1-C2-C3 56°; N1-C2-C3-C4 168°; C8-C9-N10-H27 -51°, 0.75
3: H14-N1-C2-C3 46°; N1-C2-C3-C4 172°; C8-C9-N10-H27 -49°, 0.98
4: H14-N1-C2-C3 71°; N1-C2-C3-C4 53°; C8-C9-N10-H27 59°, 1.41
5: H14-N1-C2-C3 -175°; N1-C2-C3-C4 -54°; C8-C9-N10-H27 179°, 1.96

**NC[C@H]1COCC[C@H]1NN**

1: H11-N1-C2-C3 -69°; N1-C2-C3-C4 157°; C7-C8-N9-N10 -177°; C8-N9-N10-H24 -94°; C2 on C3 axial; N9 on C8 equatorial, 0.00
2: H11-N1-C2-C3 57°; N1-C2-C3-C4 170°; C7-C8-N9-N10 -71°; C8-N9-N10-H24 88°; C2 on C3 axial; N9 on C8 equatorial, 2.11
3: H11-N1-C2-C3 75°; N1-C2-C3-C4 69°; C7-C8-N9-N10 179°; C8-N9-N10-H24 85°; C2 on C3 axial; N9 on C8 equatorial, 2.13
4: H11-N1-C2-C3 -66°; N1-C2-C3-C4 63°; C7-C8-N9-N10 -70°; C8-N9-N10-H24 -87°; C2 on C3 axial; N9 on C8 equatorial, 2.64
5: H11-N1-C2-C3 53°; N1-C2-C3-C4 -67°; C7-C8-N9-N10 35°; C8-N9-N10-H24 73°; C2 on C3 axial; N9 on C8 equatorial, 4.13

**NC[C@H]1COCC[C@@H]1NN**

1: H11-N1-C2-C3 167°; N1-C2-C3-C4 60°; C7-C8-N9-N10 70°; C8-N9-N10-H24 -86°; C2 on C3 equatorial; N9 on C8 equatorial, 0.00
2: H11-N1-C2-C3 86°; N1-C2-C3-C4 -61°; C7-C8-N9-N10 -58°; C8-N9-N10-H24 -87°; C2 on C3 equatorial; N9 on C8 equatorial, 0.25
3: H11-N1-C2-C3 -62°; N1-C2-C3-C4 63°; C7-C8-N9-N10 69°; C8-N9-N10-H24 90°; C2 on C3 equatorial; N9 on C8 equatorial, 0.43
4: H11-N1-C2-C3 171°; N1-C2-C3-C4 -66°; C7-C8-N9-N10 69°; C8-N9-N10-H24 90°; C2 on C3 equatorial; N9 on C8 equatorial, 0.43
5: H11-N1-C2-C3 -164°; N1-C2-C3-C4 165°; C7-C8-N9-N10 -61°; C8-N9-N10-H24 37°, 2.73